**Computed conformers (gas phase, atoms numbered as in the SMILES, hydrogens last, ±0.1 kcal/mol)**

**C[C@@H]1CNCN(C(=O)O)C1**

{"conformer": "1", "shape": "C5-N6-C7-O8 165°; N6-C7-O9-H20 -177°", "relative_energy_kcal_per_mol": 0.00}
{"conformer": "2", "shape": "C5-N6-C7-O8 -13°; N6-C7-O9-H20 177°", "relative_energy_kcal_per_mol": 0.04}
{"conformer": "3", "shape": "C5-N6-C7-O8 10°; N6-C7-O9-H20 -178°", "relative_energy_kcal_per_mol": 0.76}
{"conformer": "4", "shape": "C5-N6-C7-O8 -170°; N6-C7-O9-H20 178°", "relative_energy_kcal_per_mol": 0.76}
{"conformer": "5", "shape": "C5-N6-C7-O8 -174°; N6-C7-O9-H20 -179°", "relative_energy_kcal_per_mol": 4.94}

**CC(=O)[C@@H]1CCCCCC[C@@H]1F**

{"conformer": "1", "shape": "C1-C2-C4-C5 34°", "relative_energy_kcal_per_mol": 0.00}
{"conformer": "2", "shape": "C1-C2-C4-C5 174°", "relative_energy_kcal_per_mol": 0.32}
{"conformer": "3", "shape": "C1-C2-C4-C5 -138°", "relative_energy_kcal_per_mol": 1.38}
{"conformer": "4", "shape": "C1-C2-C4-C5 71°", "relative_energy_kcal_per_mol": 1.71}
{"conformer": "5", "shape": "C1-C2-C4-C5 -179°", "relative_energy_kcal_per_mol": 2.29}

**CC(=O)[C@@H]1CCCCCC[C@H]1F**

{"conformer": "1", "shape": "C1-C2-C4-C5 -131°", "relative_energy_kcal_per_mol": 0.00}
{"conformer": "2", "shape": "C1-C2-C4-C5 -123°", "relative_energy_kcal_per_mol": 1.52}
{"conformer": "3", "shape": "C1-C2-C4-C5 -94°", "relative_energy_kcal_per_mol": 1.55}
{"conformer": "4", "shape": "C1-C2-C4-C5 -48°", "relative_energy_kcal_per_mol": 2.19}
{"conformer": "5", "shape": "C1-C2-C4-C5 81°", "relative_energy_kcal_per_mol": 2.64}